**Computed conformers (isolated molecules, atoms numbered as in the SMILES, hydrogens last, machine-learned potential, ±0.1 kcal/mol)**

CC(=O)CCOC(=S)C[C@H]1CO1:

| conformer | shape | relative energy (kcal/mol) |
| --- | --- | --- |
| 1 | C1-C2-C4-C5 -167°; C2-C4-C5-O6 66°; C4-C5-O6-C7 -174°; C5-O6-C7-S8 -6°; O6-C7-C9-C10 -86° | 0.00 |
| 2 | C1-C2-C4-C5 -174°; C2-C4-C5-O6 -175°; C4-C5-O6-C7 -83°; C5-O6-C7-S8 -1°; O6-C7-C9-C10 -86° | 0.93 |
| 3 | C1-C2-C4-C5 177°; C2-C4-C5-O6 176°; C4-C5-O6-C7 84°; C5-O6-C7-S8 -1°; O6-C7-C9-C10 -93° | 0.95 |
| 4 | C1-C2-C4-C5 -175°; C2-C4-C5-O6 -175°; C4-C5-O6-C7 -82°; C5-O6-C7-S8 -2°; O6-C7-C9-C10 -57° | 1.00 |
| 5 | C1-C2-C4-C5 163°; C2-C4-C5-O6 -69°; C4-C5-O6-C7 -179°; C5-O6-C7-S8 1°; O6-C7-C9-C10 -41° | 1.11 |

C/N=C/C=C/C=O:

| conformer | shape | relative energy (kcal/mol) |
| --- | --- | --- |
| 1 | N2-C3-C4-C5 -180°; C4-C5-C6-O7 -179° | 0.00 |
| 2 | N2-C3-C4-C5 180°; C4-C5-C6-O7 1° | 2.27 |
| 3 | N2-C3-C4-C5 0°; C4-C5-C6-O7 -1° | 4.12 |
| 4 | N2-C3-C4-C5 0°; C4-C5-C6-O7 -180° | 4.61 |